Relaxed molecules, computed positions (nm). Atoms in the order of the SMILES, hydrogens last

# FC[C@@H](Cl)c1ccncc1

Angles: F1–C2–C3 108°, C2–C3–Cl4 106°, C2–C3–C5 113°, Cl4–C3–C5 111°, C3–C5–C6 120°, C3–C5–C10 122°, C6–C5–C10 118°, C5–C6–C7 119°, C6–C7–N8 124°, C7–N8–C9 117°, N8–C9–C10 124°, C5–C10–C9 119°

atom,x (nm),y (nm),z (nm)
F1,0.0455,-0.0363,-0.2596
C2,0.1217,-0.1077,-0.1692
C3,0.0350,-0.1415,-0.0493
Cl4,0.1354,-0.2433,0.0586
C5,-0.0158,-0.0197,0.0222
C6,-0.1510,0.0113,0.0200
C7,-0.1945,0.1273,0.0833
N8,-0.1134,0.2118,0.1468
C9,0.0167,0.1809,0.1484
C10,0.0699,0.0676,0.0884
H11,0.1566,-0.1986,-0.2176
H12,0.2066,-0.0465,-0.1392
H13,-0.0484,-0.2034,-0.0810
H14,-0.2219,-0.0531,-0.0301
H15,-0.2996,0.1532,0.0831
H16,0.0813,0.2503,0.2003
H17,0.1760,0.0475,0.0949

# C=C[C@@H](S/C=C/COC)C(=C)C

Angles: C1–C2–C3 123°, C2–C3–S4 106°, C2–C3–C10 113°, S4–C3–C10 111°, C3–S4–C5 100°, S4–C5–C6 123°, C5–C6–C7 123°, C6–C7–O8 112°, C7–O8–C9 112°, C3–C10–C11 120°, C3–C10–C12 118°, C11–C10–C12 122°

atom,x (nm),y (nm),z (nm)
C1,-0.2432,-0.0222,-0.3666
C2,-0.1987,0.0367,-0.2558
C3,-0.0948,-0.0241,-0.1666
S4,0.0530,0.0848,-0.1788
C5,0.1522,0.0133,-0.0535
C6,0.2266,0.0856,0.0305
C7,0.3172,0.0237,0.1324
O8,0.2800,0.0585,0.2645
C9,0.1594,-0.0033,0.3040
C10,-0.1397,-0.0389,-0.0235
C11,-0.1366,-0.1591,0.0345
C12,-0.1846,0.0840,0.0496
H13,-0.2054,-0.1187,-0.3977
H14,-0.3181,0.0245,-0.4288
H15,-0.2369,0.1339,-0.2269
H16,-0.0670,-0.1220,-0.2058
H17,0.1544,-0.0951,-0.0497
H18,0.2212,0.1939,0.0288
H19,0.3177,-0.0853,0.1205
H20,0.4192,0.0600,0.1203
H21,0.1689,-0.1124,0.3013
H22,0.1394,0.0285,0.4059
H23,0.0759,0.0258,0.2398
H24,-0.1036,-0.2468,-0.0196
H25,-0.1681,-0.1726,0.1370
H26,-0.2083,0.0604,0.1531
H27,-0.2733,0.1274,0.0032
H28,-0.1065,0.1602,0.0476

# C=C[C@@H](O/C=C/OC)c1ccc(C#N)cc1

Angles: C1–C2–C3 124°, C2–C3–O4 111°, C2–C3–C9 111°, O4–C3–C9 108°, C3–O4–C5 113°, O4–C5–C6 118°, C5–C6–O7 127°, C6–O7–C8 115°, C3–C9–C10 119°, C3–C9–C16 122°, C10–C9–C16 120°, C9–C10–C11 121°, C10–C11–C12 119°, C11–C12–C13 120°, C11–C12–C15 120°, C13–C12–C15 120°, C12–C13–N14 180°, C12–C15–C16 120°, C9–C16–C15 120°

atom,x (nm),y (nm),z (nm)
C1,0.1771,0.2253,-0.0005
C2,0.0571,0.1680,-0.0071
C3,0.0358,0.0194,-0.0029
O4,-0.0497,-0.0173,0.1049
C5,0.0068,0.0039,0.2290
C6,0.0037,-0.0957,0.3179
O7,0.0452,-0.0911,0.4466
C8,0.1005,0.0323,0.4880
C9,-0.0280,-0.0286,-0.1310
C10,0.0467,-0.0248,-0.2487
C11,-0.0084,-0.0658,-0.3690
C12,-0.1405,-0.1112,-0.3720
C13,-0.1986,-0.1538,-0.4961
N14,-0.2450,-0.1880,-0.5965
C15,-0.2159,-0.1152,-0.2548
C16,-0.1595,-0.0741,-0.1347
H17,0.1890,0.3325,-0.0060
H18,0.2669,0.1656,0.0095
H19,-0.0328,0.2278,-0.0169
H20,0.1327,-0.0303,0.0097
H21,0.0466,0.1026,0.2477
H22,-0.0372,-0.1921,0.2915
H23,0.1287,0.0200,0.5919
H24,0.1885,0.0573,0.4285
H25,0.0270,0.1127,0.4789
H26,0.1487,0.0113,-0.2462
H27,0.0495,-0.0634,-0.4600
H28,-0.3180,-0.1503,-0.2583
H29,-0.2171,-0.0775,-0.0435

# N#CC/N=C\C=C\C(=O)O

Angles: N1–C2–C3 179°, C2–C3–N4 112°, C3–N4–C5 118°, N4–C5–C6 128°, C5–C6–C7 121°, C6–C7–C8 120°, C7–C8–O9 125°, C7–C8–O10 111°, O9–C8–O10 123°

atom,x (nm),y (nm),z (nm)
N1,-0.2266,-0.0280,-0.2570
C2,-0.1350,0.0417,-0.2462
C3,-0.0170,0.1274,-0.2306
N4,0.1045,0.0485,-0.2083
C5,0.1192,-0.0086,-0.0950
C6,0.0287,-0.0068,0.0197
C7,0.0613,-0.0697,0.1333
C8,-0.0304,-0.0660,0.2494
O9,-0.1349,-0.0064,0.2538
O10,0.0181,-0.1382,0.3522
H11,-0.0039,0.1842,-0.3222
H12,-0.0360,0.1982,-0.1497
H13,0.2110,-0.0655,-0.0821
H14,-0.0663,0.0448,0.0150
H15,0.1539,-0.1244,0.1440
H16,-0.0466,-0.1313,0.4235

# NC(=O)CSC(=O)Cc1ccco1

Angles: N1–C2–O3 124°, N1–C2–C4 115°, O3–C2–C4 122°, C2–C4–S5 112°, C4–S5–C6 99°, S5–C6–O7 124°, S5–C6–C8 114°, O7–C6–C8 122°, C6–C8–C9 115°, C8–C9–C10 134°, C8–C9–O13 116°, C10–C9–O13 110°, C9–C10–C11 106°, C10–C11–C12 106°, C11–C12–O13 111°, C9–O13–C12 107°

atom,x (nm),y (nm),z (nm)
N1,-0.0272,-0.3440,-0.0601
C2,-0.0784,-0.2734,-0.1637
O3,-0.0506,-0.2941,-0.2801
C4,-0.1771,-0.1651,-0.1235
S5,-0.0939,-0.0125,-0.0742
C6,-0.0712,-0.0462,0.0975
O7,-0.1011,-0.1509,0.1503
C8,-0.0138,0.0702,0.1770
C9,0.0643,0.1676,0.0973
C10,0.0369,0.2905,0.0466
C11,0.1532,0.3308,-0.0264
C12,0.2420,0.2293,-0.0139
O13,0.1899,0.1289,0.0614
H14,-0.0444,-0.3141,0.0345
H15,0.0461,-0.4095,-0.0799
H16,-0.2368,-0.1400,-0.2107
H17,-0.2408,-0.1965,-0.0410
H18,-0.0985,0.1210,0.2232
H19,0.0464,0.0269,0.2568
H20,-0.0551,0.3449,0.0589
H21,0.1684,0.4225,-0.0802
H22,0.3419,0.2137,-0.0501

# C[C@@H]1CC[C@H](N)C1=O

Angles: C1–C2–C3 113°, C1–C2–C7 109°, C3–C2–C7 104°, C2–C3–C4 105°, C3–C4–C5 103°, C4–C5–N6 115°, C4–C5–C7 102°, N6–C5–C7 116°, C2–C7–C5 110°, C2–C7–O8 126°, C5–C7–O8 125°

atom,x (nm),y (nm),z (nm)
C1,-0.1107,-0.1110,-0.1506
C2,0.0106,-0.0229,-0.1220
C3,0.1142,-0.0898,-0.0302
C4,0.0769,-0.0439,0.1114
C5,0.0389,0.1024,0.0918
N6,-0.0330,0.1624,0.2020
C7,-0.0337,0.0996,-0.0427
O8,-0.1180,0.1790,-0.0770
H9,-0.1536,-0.1494,-0.0580
H10,-0.1875,-0.0540,-0.2024
H11,-0.0821,-0.1960,-0.2124
H12,0.0537,0.0102,-0.2165
H13,0.1141,-0.1982,-0.0405
H14,0.2146,-0.0545,-0.0543
H15,-0.0103,-0.0990,0.1476
H16,0.1570,-0.0571,0.1837
H17,0.1309,0.1596,0.0750
H18,-0.0655,0.2543,0.1742
H19,-0.1165,0.1083,0.2209

# CN(/C=C\c1ccc(C(F)(F)F)cc1)CCl

Angles: C1–N2–C3 117°, C1–N2–C15 114°, C3–N2–C15 115°, N2–C3–C4 127°, C3–C4–C5 129°, C4–C5–C6 119°, C4–C5–C14 123°, C6–C5–C14 118°, C5–C6–C7 121°, C6–C7–C8 120°, C7–C8–C9 121°, C7–C8–C13 120°, C9–C8–C13 119°, C8–C9–F10 112°, C8–C9–F11 112°, C8–C9–F12 112°, F10–C9–F11 107°, F10–C9–F12 107°, F11–C9–F12 107°, C8–C13–C14 120°, C5–C14–C13 121°, N2–C15–Cl16 114°

atom,x (nm),y (nm),z (nm)
C1,-0.0660,0.2122,0.1201
N2,-0.1347,0.1035,0.1894
C3,-0.0545,-0.0006,0.2396
C4,0.0307,-0.0779,0.1704
C5,0.0548,-0.0836,0.0260
C6,0.1774,-0.1324,-0.0204
C7,0.2039,-0.1431,-0.1562
C8,0.1066,-0.1061,-0.2481
C9,0.1310,-0.1205,-0.3953
F10,0.2610,-0.1310,-0.4242
F11,0.0831,-0.0159,-0.4639
F12,0.0710,-0.2297,-0.4450
C13,-0.0170,-0.0596,-0.2041
C14,-0.0425,-0.0481,-0.0684
C15,-0.2361,0.1465,0.2770
Cl16,-0.1741,0.2386,0.4244
H17,-0.1401,0.2747,0.0706
H18,-0.0086,0.2732,0.1902
H19,0.0009,0.1718,0.0448
H20,-0.0635,-0.0173,0.3464
H21,0.0889,-0.1472,0.2298
H22,0.2530,-0.1616,0.0513
H23,0.2996,-0.1795,-0.1904
H24,-0.0929,-0.0322,-0.2760
H25,-0.1388,-0.0125,-0.0345
H26,-0.3029,0.2161,0.2276
H27,-0.2904,0.0624,0.3185

# ClCOCBr

Angles: Cl1–C2–O3 112°, C2–O3–C4 115°, O3–C4–Br5 113°

atom,x (nm),y (nm),z (nm)
Cl1,0.0740,-0.1770,-0.1129
C2,-0.0586,-0.1013,-0.0188
O3,-0.0114,-0.0215,0.0845
C4,0.0573,0.0917,0.0453
Br5,-0.0582,0.2237,-0.0436
H6,-0.1181,-0.0443,-0.0897
H7,-0.1151,-0.1816,0.0267
H8,0.1362,0.0702,-0.0262
H9,0.0939,0.1402,0.1347